## Electron affinities of radicals (computed, gas phase, 298.15 K, from a machine-learned potential, ±1.9 kJ/mol)

radical	anion	electron affinity (kJ/mol)
N#Cc1coc([NH])n1	N#Cc1coc([NH-])n1	266
N#Cc1coc([O])n1	N#Cc1coc([O-])n1	326